## Enthalpies of isomers of C9H11BrO (calculated, isolated molecules, 298.15 K, machine-learned potential, ±0.5 kcal/mol)

| isomer | ΔH relative to the lowest isomer listed (kcal/mol) |
| --- | --- |
| OC[C@@H](Br)Cc1ccccc1 | 0.0 |
| OCC[C@@H](Br)c1ccccc1 | 2.2 |
| CO[C@@H](Br)Cc1ccccc1 | 7.8 |
| CCCOc1cccc(Br)c1 | 8.5 |
| Br[C@@H]1CC[C@@H](c2ccco2)C1 | 11.7 |
| COCCc1cccc(Br)c1 | 13.7 |
| C=C(C)C[C@@H](Br)c1ccco1 | 26.0 |
| C=Cc1cc(C(C)C)oc1Br | 26.1 |
| CC(=O)C/C=C/C=C/C=C\Br | 34.5 |